Conformers of O=C(O)/C=C\C=C/CO (computed, gas phase, atoms numbered as in the SMILES, hydrogens last, from a machine-learned potential, ±0.004 eV)

conformer: shape | energy above the lowest (eV)
- 1: O1-C2-O3-H10 0°; O1-C2-C4-C5 0°; C4-C5-C6-C7 179°; C6-C7-C8-O9 120°; C7-C8-O9-H17 -55° | 0.000
- 2: O1-C2-O3-H10 0°; O1-C2-C4-C5 0°; C4-C5-C6-C7 179°; C6-C7-C8-O9 56°; C7-C8-O9-H17 49° | 0.031
- 3: O1-C2-O3-H10 0°; O1-C2-C4-C5 -3°; C4-C5-C6-C7 177°; C6-C7-C8-O9 135°; C7-C8-O9-H17 170° | 0.039
- 4: O1-C2-O3-H10 0°; O1-C2-C4-C5 1°; C4-C5-C6-C7 -178°; C6-C7-C8-O9 -97°; C7-C8-O9-H17 -53° | 0.051
- 5: O1-C2-O3-H10 0°; O1-C2-C4-C5 -179°; C4-C5-C6-C7 -178°; C6-C7-C8-O9 -124°; C7-C8-O9-H17 57° | 0.062